# Conformers, calculated (isolated molecules, atoms numbered as in the SMILES, hydrogens last, ±0.1 kcal/mol)

## CN(C)c1cccc(/C=C/CN)c1

conformer	shape	ΔE (kcal/mol)
1	C1-N2-C4-C5 -19°; C7-C8-C9-C10 -169°; C9-C10-C11-N12 -124°; C10-C11-N12-H27 65°	0.00
2	C1-N2-C4-C5 165°; C7-C8-C9-C10 -171°; C9-C10-C11-N12 -123°; C10-C11-N12-H27 -176°	0.01
3	C1-N2-C4-C5 166°; C7-C8-C9-C10 -166°; C9-C10-C11-N12 123°; C10-C11-N12-H27 -66°	0.04
4	C1-N2-C4-C5 -17°; C7-C8-C9-C10 -7°; C9-C10-C11-N12 -123°; C10-C11-N12-H27 66°	0.08
5	C1-N2-C4-C5 -17°; C7-C8-C9-C10 -12°; C9-C10-C11-N12 -116°; C10-C11-N12-H27 -63°	0.09

## CN(C)c1cccc(/C=C/Cc2ccccc2)c1

conformer	shape	ΔE (kcal/mol)
1	C1-N2-C4-C5 20°; C7-C8-C9-C10 12°; C9-C10-C11-C12 1°; C10-C11-C12-C13 -91°	0.00
2	C1-N2-C4-C5 20°; C7-C8-C9-C10 -174°; C9-C10-C11-C12 -119°; C10-C11-C12-C13 54°	0.05
3	C1-N2-C4-C5 19°; C7-C8-C9-C10 -11°; C9-C10-C11-C12 -119°; C10-C11-C12-C13 56°	0.08
4	C1-N2-C4-C5 -164°; C7-C8-C9-C10 -161°; C9-C10-C11-C12 -116°; C10-C11-C12-C13 56°	0.15
5	C1-N2-C4-C5 161°; C7-C8-C9-C10 2°; C9-C10-C11-C12 119°; C10-C11-C12-C13 97°	0.28

## CN(C)c1cccc(/C=C\c2ccncc2)c1

conformer	shape	ΔE (kcal/mol)
1	C1-N2-C4-C5 163°; C7-C8-C9-C10 -143°; C9-C10-C11-C12 -139°	0.00
2	C1-N2-C4-C5 16°; C7-C8-C9-C10 -138°; C9-C10-C11-C12 -139°	0.01
3	C1-N2-C4-C5 180°; C7-C8-C9-C10 147°; C9-C10-C11-C12 -44°	0.27
4	C1-N2-C4-C5 -18°; C7-C8-C9-C10 -44°; C9-C10-C11-C12 147°	0.86

## COC(=O)/C=C\c1cccc([C@H]2CO2)c1

conformer	shape	ΔE (kcal/mol)
1	C1-O2-C3-O4 0°; O2-C3-C5-C6 179°; C5-C6-C7-C8 -179°; C10-C11-C12-C13 -49°	0.00
2	C1-O2-C3-O4 0°; O2-C3-C5-C6 -170°; C5-C6-C7-C8 159°; C10-C11-C12-C13 -48°	0.15
3	C1-O2-C3-O4 0°; O2-C3-C5-C6 180°; C5-C6-C7-C8 -33°; C10-C11-C12-C13 129°	0.45
4	C1-O2-C3-O4 0°; O2-C3-C5-C6 172°; C5-C6-C7-C8 22°; C10-C11-C12-C13 130°	0.55
5	C1-O2-C3-O4 0°; O2-C3-C5-C6 177°; C5-C6-C7-C8 32°; C10-C11-C12-C13 -48°	0.60

## COC(=O)/C=C\c1cccc(N)c1

conformer	shape	ΔE (kcal/mol)
1	C1-O2-C3-O4 0°; O2-C3-C5-C6 -177°; C5-C6-C7-C8 173°; C10-C11-N12-H22 -29°	0.00
2	C1-O2-C3-O4 0°; O2-C3-C5-C6 173°; C5-C6-C7-C8 5°; C10-C11-N12-H22 -156°	0.93
3	C1-O2-C3-O4 0°; O2-C3-C5-C6 176°; C5-C6-C7-C8 -23°; C10-C11-N12-H22 26°	1.05
4	C1-O2-C3-O4 -5°; O2-C3-C5-C6 -52°; C5-C6-C7-C8 144°; C10-C11-N12-H22 156°	1.05
5	C1-O2-C3-O4 -5°; O2-C3-C5-C6 -47°; C5-C6-C7-C8 -40°; C10-C11-N12-H22 26°	1.42

## COC(=O)/C=C/c1cccc(NC(C)=O)c1

conformer	shape	ΔE (kcal/mol)
1	C1-O2-C3-O4 0°; O2-C3-C5-C6 179°; C5-C6-C7-C8 179°; C10-C11-N12-C13 -180°; C11-N12-C13-C14 178°	0.00
2	C1-O2-C3-O4 0°; O2-C3-C5-C6 180°; C5-C6-C7-C8 -3°; C10-C11-N12-C13 2°; C11-N12-C13-C14 177°	0.23
3	C1-O2-C3-O4 0°; O2-C3-C5-C6 180°; C5-C6-C7-C8 -177°; C10-C11-N12-C13 5°; C11-N12-C13-C14 177°	0.44
4	C1-O2-C3-O4 0°; O2-C3-C5-C6 -179°; C5-C6-C7-C8 -3°; C10-C11-N12-C13 -177°; C11-N12-C13-C14 177°	0.59
5	C1-O2-C3-O4 0°; O2-C3-C5-C6 0°; C5-C6-C7-C8 173°; C10-C11-N12-C13 5°; C11-N12-C13-C14 176°	0.99